## Bond lengths and angles, calculated (gas phase, atoms numbered as in the SMILES, hydrogens last)

### CCN([C@H](N)c1conc1C)[C@@H](OC)[P@](C)COC

bond: length (Å)
C1-C2: 1.522
C2-N3: 1.467
N3-C4: 1.456
C4-N5: 1.467
C4-C6: 1.502
C6:C7: 1.354
C7:O8: 1.337
O8:N9: 1.394
N9:C10: 1.311
C10-C11: 1.492
N3-C12: 1.432
C12-O13: 1.437
O13-C14: 1.417
C12-P15: 1.875
P15-C16: 1.833
P15-C17: 1.842
C17-O18: 1.413
O18-C19: 1.411
C10:C6: 1.434
C1-H20: 1.091
C1-H21: 1.088
C1-H22: 1.090
C2-H23: 1.092
C2-H24: 1.088
C4-H25: 1.096
N5-H26: 1.013
N5-H27: 1.013
C7-H28: 1.077
C11-H29: 1.089
C11-H30: 1.087
C11-H31: 1.086
C12-H32: 1.090
C14-H33: 1.093
C14-H34: 1.092
C14-H35: 1.087
C16-H36: 1.090
C16-H37: 1.088
C16-H38: 1.088
C17-H39: 1.098
C17-H40: 1.096
C19-H41: 1.094
C19-H42: 1.086
C19-H43: 1.094

angle: value (degrees)
C1-C2-N3: 113.0
C2-N3-C4: 116.2
C2-N3-C12: 119.2
C4-N3-C12: 112.6
N3-C4-N5: 111.5
N3-C4-C6: 113.4
N5-C4-C6: 109.4
C4-C6-C7: 125.0
C4-C6-C10: 132.1
C7-C6-C10: 102.9
C6-C7-O8: 111.4
C7-O8-N9: 108.1
O8-N9-C10: 106.5
N9-C10-C11: 118.3

### C#CN[C@](F)(C#N)c1nncn1CC(C)=O

bond: length (Å)
C1#C2: 1.203
C2-N3: 1.348
N3-C4: 1.398
C4-F5: 1.406
C4-C6: 1.484
C6#N7: 1.155
C4-C8: 1.497
C8:N9: 1.305
N9:N10: 1.374
N10:C11: 1.307
C11:N12: 1.361
N12-C13: 1.443
C13-C14: 1.531
C14-C15: 1.499
C14=O16: 1.205
N12:C8: 1.359
C1-H17: 1.061
N3-H18: 1.010
C11-H19: 1.076
C13-H20: 1.091
C13-H21: 1.088
C15-H22: 1.090
C15-H23: 1.091
C15-H24: 1.085

angle: value (degrees)
C1-C2-N3: 178.0
C2-N3-C4: 120.6
N3-C4-F5: 112.9
N3-C4-C6: 111.6
N3-C4-C8: 108.7
F5-C4-C6: 104.2
F5-C4-C8: 107.1
C6-C4-C8: 112.3
C4-C6-N7: 175.9
C4-C8-N9: 123.2
C4-C8-N12: 125.3
N9-C8-N12: 111.2
C8-N9-N10: 107.2
N9-N10-C11: 106.7

### Cc1ccc([C@H](O)Cc2cccs2)cc1

bond: length (Å)
C1-C2: 1.503
C2:C3: 1.393
C3:C4: 1.390
C4:C5: 1.392
C5-C6: 1.503
C6-O7: 1.415
C6-C8: 1.538
C8-C9: 1.495
C9:C10: 1.370
C10:C11: 1.423
C11:C12: 1.364
C12:S13: 1.713
C5:C14: 1.393
C14:C15: 1.390
C15:C2: 1.395
S13:C9: 1.721
C1-H16: 1.089
C1-H17: 1.089
C1-H18: 1.091
C3-H19: 1.082
C4-H20: 1.083
C6-H21: 1.096
O7-H22: 0.962
C8-H23: 1.091
C8-H24: 1.091
C10-H25: 1.080
C11-H26: 1.079
C12-H27: 1.076
C14-H28: 1.080
C15-H29: 1.083

angle: value (degrees)
C1-C2-C3: 121.0
C1-C2-C15: 120.9
C3-C2-C15: 118.1
C2-C3-C4: 120.9
C3-C4-C5: 120.7
C4-C5-C6: 120.0
C4-C5-C14: 118.8
C6-C5-C14: 121.2
C5-C6-O7: 108.7
C5-C6-C8: 110.6
O7-C6-C8: 110.6
C6-C8-C9: 111.8
C8-C9-C10: 128.0
C8-C9-S13: 121.3

### C=CCSCC(C)=O

bond: length (Å)
C1=C2: 1.333
C2-C3: 1.491
C3-S4: 1.820
S4-C5: 1.811
C5-C6: 1.511
C6-C7: 1.504
C6=O8: 1.214
C1-H9: 1.082
C1-H10: 1.080
C2-H11: 1.084
C3-H12: 1.090
C3-H13: 1.089
C5-H14: 1.089
C5-H15: 1.088
C7-H16: 1.085
C7-H17: 1.091
C7-H18: 1.089

angle: value (degrees)
C1-C2-C3: 123.0
C2-C3-S4: 111.8
C3-S4-C5: 99.4
S4-C5-C6: 108.7
C5-C6-C7: 117.0
C5-C6-O8: 120.5
C7-C6-O8: 122.5